**Bond lengths and angles (computed, isolated molecules, atoms numbered as in the SMILES, hydrogens last)**

Cc1oc(C(=O)O)cc1S(C)(=O)=O:

bond: length (Å)
C1-C2: 1.479
C2:O3: 1.349
O3:C4: 1.364
C4-C5: 1.464
C5=O6: 1.201
C5-O7: 1.348
C4:C8: 1.356
C8:C9: 1.428
C9-S10: 1.742
S10-C11: 1.766
S10=O12: 1.433
S10=O13: 1.431
C9:C2: 1.370

angle: value (degrees)
C1-C2-O3: 116.5
C1-C2-C9: 134.4
O3-C2-C9: 109.2
C2-O3-C4: 107.7
O3-C4-C5: 116.6
O3-C4-C8: 110.6
C5-C4-C8: 132.7
C4-C5-O6: 125.2
C4-C5-O7: 110.7
O6-C5-O7: 124.1
C4-C8-C9: 105.3
C8-C9-S10: 125.0
C8-C9-C2: 107.2
S10-C9-C2: 127.8

O/N=C\c1ncsn1:

bond: length (Å)
O1-N2: 1.365
N2=C3: 1.287
C3-C4: 1.460
C4:N5: 1.373
N5:C6: 1.309
C6:S7: 1.698
S7:N8: 1.638
N8:C4: 1.321

angle: value (degrees)
O1-N2-C3: 118.8
N2-C3-C4: 128.7
C3-C4-N5: 121.8
C3-C4-N8: 119.8
N5-C4-N8: 118.5
C4-N5-C6: 108.7
N5-C6-S7: 111.9
C6-S7-N8: 93.1
S7-N8-C4: 107.8

CC(=O)C[C@@H]1N[C@@H]1CF:

bond: length (Å)
C1-C2: 1.506
C2=O3: 1.211
C2-C4: 1.517
C4-C5: 1.498
C5-N6: 1.469
N6-C7: 1.473
C7-C8: 1.494
C8-F9: 1.391
C7-C5: 1.478

angle: value (degrees)
C1-C2-O3: 122.1
C1-C2-C4: 116.1
O3-C2-C4: 121.8
C2-C4-C5: 112.1
C4-C5-N6: 116.3
C4-C5-C7: 123.4
N6-C5-C7: 59.9
C5-N6-C7: 60.3
N6-C7-C8: 114.6
N6-C7-C5: 59.7
C8-C7-C5: 122.1
C7-C8-F9: 109.7